Enthalpies of isomers of C14H26N2O2S, calculated (isolated molecules, 298.15 K, from a machine-learned potential, ±1.2 kJ/mol):

isomer: enthalpy above the lowest of these (kJ/mol)
C1CC[C@@H](S[C@]23COCC[C@@H]2OCCCN3)CNC1: 0
C1CC[C@@H](S[C@@]23COCC[C@@H]2OCCCN3)CNC1: 8
C1CC[C@@H](S[C@@]23COCC[C@H]2OCCCN3)CNC1: 21
C1CC[C@@H](S[C@]23COCC[C@H]2OCCCN3)CNC1: 3